Distorted molecules, calculated positions (Å) and forces (eV/Å, ±0.009). Atoms in the order of the SMILES, hydrogens last

COC/C=C\[C@@H]1C[C@H]1C(=O)OC

Energy above the relaxed shape: 2.38 eV

26
positions, forces
C 2.41 3.74 -1.17 8.88 -4.03 1.59
O 2.54 2.89 0.07 -1.58 0.93 -2.34
C 1.50 1.89 -0.01 2.63 -0.82 1.05
C 1.61 1.08 1.30 -0.93 2.20 -3.74
C 0.66 0.25 1.60 1.90 -1.55 4.61
C -0.55 -0.04 0.96 -3.25 -0.41 -1.74
C -1.78 -0.49 1.77 0.03 0.49 -1.48
C -1.04 -1.49 0.90 2.07 1.12 3.09
C -1.55 -1.91 -0.31 -1.33 -5.17 -2.56
O -2.29 -1.38 -1.04 -1.92 3.23 -1.85
O -1.31 -3.27 -0.61 0.88 0.38 0.91
C -1.87 -3.78 -1.86 2.09 7.39 -0.14
H 3.28 4.47 -0.98 -1.14 -1.00 -0.63
H 1.63 4.28 -1.26 -5.93 3.04 -0.31
H 2.67 3.11 -2.09 -0.66 0.94 1.30
H 0.56 2.38 -0.10 -0.91 0.09 -0.32
H 1.76 1.19 -0.85 -0.62 0.65 0.30
H 2.43 1.31 1.88 1.50 0.10 1.14
H 0.91 -0.23 2.61 -1.05 0.06 -1.29
H -0.80 0.52 0.02 0.23 -0.47 0.90
H -1.68 -0.50 2.85 -0.06 -0.31 -0.37
H -2.75 -0.23 1.30 0.63 0.07 0.67
H -0.40 -2.21 1.37 0.34 -0.28 0.43
H -2.88 -3.74 -1.82 -3.15 -0.08 0.04
H -1.47 -4.65 -1.95 2.12 -5.34 -0.54
H -1.50 -3.08 -2.71 -0.78 -1.23 1.30

C=CC[C@@H](C)C(=O)N=[N+]=[N-]

Energy above the relaxed shape: 0.45 eV

19
positions, forces
C 2.40 -1.72 -0.90 1.86 -2.85 0.36
C 1.71 -0.64 -0.84 -2.04 3.13 0.50
C 1.17 -0.01 0.42 -1.03 -2.39 1.42
C -0.40 -0.08 0.56 0.30 -1.14 -1.53
C -0.89 0.41 1.91 -1.30 -1.43 0.02
C -1.01 0.79 -0.54 -0.60 -2.61 2.08
O -0.45 1.67 -1.06 1.21 2.43 -1.63
N -2.34 0.39 -0.78 -0.62 -0.41 -0.54
N -2.87 1.07 -1.69 0.05 0.69 0.62
N -3.40 1.75 -2.41 -0.08 -0.27 -0.38
H 2.76 -2.08 -1.86 -0.01 -0.14 0.05
H 2.69 -2.32 0.00 -0.31 0.65 -0.77
H 1.43 -0.07 -1.72 0.24 -0.27 -0.20
H 1.53 -0.63 1.30 -0.02 0.73 -0.70
H 1.48 1.00 0.55 0.29 0.80 0.00
H -0.76 -1.16 0.36 0.65 1.66 0.43
H -0.55 1.40 2.06 0.11 1.22 0.21
H -0.46 -0.21 2.69 -0.18 -0.02 0.04
H -2.03 0.34 1.96 1.48 0.23 0.02

C=C(C)CC(=O)OOC(C)=O

Energy above the relaxed shape: 6.09 eV

21
positions, forces
C -3.04 0.62 -0.90 11.26 -0.18 -6.31
C -1.78 -0.12 -1.03 -6.34 3.16 1.64
C -0.85 0.13 -2.07 1.25 -0.79 -3.81
C -1.58 -1.12 0.01 1.62 2.39 2.11
C -0.46 -0.53 0.97 -0.96 -4.12 -3.94
O -0.53 0.20 1.87 1.11 0.39 0.40
O 0.72 -1.36 0.33 -0.54 3.71 2.84
O 1.78 -0.93 1.21 2.29 -1.06 1.68
C 2.44 0.38 0.95 -12.45 -5.81 -10.35
C 3.25 0.64 1.85 14.10 0.94 0.41
O 1.96 0.83 -0.05 1.13 2.34 -0.53
H -3.30 1.29 -1.65 -0.16 1.28 -1.08
H -3.70 0.31 -0.37 -7.18 -3.34 6.49
H 0.18 0.41 -1.83 -0.58 0.18 0.23
H -0.72 -0.83 -2.68 -0.02 0.87 0.85
H -1.33 0.78 -2.84 0.75 -0.03 0.80
H -2.41 -1.19 0.64 -1.37 -0.31 0.62
H -1.26 -2.03 -0.34 0.72 -1.91 -0.65
H 3.99 -0.10 2.04 -0.30 -1.32 0.99
H 4.22 1.25 1.10 -2.77 -0.90 2.07
H 3.12 1.25 2.56 -1.59 4.51 5.51

C[S@@](=O)C[C@H](CO)c1ccncc1

Energy above the relaxed shape: 2.07 eV

26
positions, forces
C -0.48 -3.41 -0.75 0.04 -1.23 0.22
S 0.52 -2.15 0.05 -3.35 2.19 -0.30
O 1.90 -2.31 -0.33 2.48 -0.95 -0.62
C -0.12 -0.82 -1.14 -1.10 -0.13 1.58
C 0.38 0.58 -0.82 1.67 -1.39 3.70
C 1.90 0.69 -0.64 -0.08 -5.04 0.63
O 2.58 0.00 -1.70 0.10 -1.55 0.56
C -0.31 1.24 0.34 0.46 -1.33 1.45
C -0.11 0.89 1.72 2.02 -1.53 -4.64
C -0.80 1.43 2.66 -3.38 2.62 5.41
N -1.77 2.36 2.53 -1.69 1.77 -2.86
C -2.08 2.80 1.25 6.34 -5.86 1.20
C -1.25 2.17 0.15 -4.35 4.62 -0.79
H -1.58 -3.35 -0.57 0.95 0.47 -0.05
H -0.24 -3.36 -1.84 -0.16 -0.54 0.90
H -0.13 -4.33 -0.19 -0.25 0.50 -1.17
H -1.24 -0.80 -1.11 0.90 -0.26 0.01
H 0.22 -1.11 -2.11 0.30 -0.35 -0.49
H 0.16 1.17 -1.59 -1.03 2.35 -3.75
H 2.19 1.66 -0.61 0.90 2.96 -0.12
H 2.23 0.19 0.32 -0.56 0.81 -0.80
H 2.66 -0.99 -1.43 -0.39 2.48 -0.41
H 0.61 0.17 1.90 1.20 -1.24 0.62
H -0.77 1.25 3.76 0.91 -0.67 -1.07
H -2.82 3.47 1.14 -2.37 2.29 -0.60
H -1.48 2.61 -0.89 0.44 -0.99 1.40

CC(C)(C)NC(=O)NC(=O)O

Energy above the relaxed shape: 0.17 eV

23
positions, forces
C -1.49 1.37 -0.95 0.02 0.00 -0.03
C -1.09 -0.05 -0.55 -0.03 0.00 0.02
C -2.10 -0.64 0.44 0.00 0.02 0.00
C -1.00 -0.93 -1.79 0.01 0.01 -0.02
N 0.26 -0.06 0.04 -3.24 2.42 2.06
C 0.59 0.61 1.15 -0.01 0.05 0.07
O -0.14 1.30 1.84 0.01 -0.01 -0.02
N 1.95 0.48 1.55 -0.06 0.04 0.03
C 2.94 -0.23 0.95 0.06 -0.11 -0.13
O 2.86 -0.90 -0.05 -0.04 0.07 0.08
O 4.09 -0.08 1.64 -0.01 0.04 0.05
H -2.48 1.36 -1.40 0.01 0.00 0.00
H -0.78 1.77 -1.67 -0.01 0.00 0.01
H -1.51 2.02 -0.08 -0.01 0.00 0.01
H -2.15 -0.03 1.34 0.00 0.00 0.00
H -3.09 -0.66 -0.02 0.00 0.00 0.00
H -1.82 -1.65 0.71 0.01 -0.02 0.00
H -1.97 -0.97 -2.29 0.00 0.00 0.02
H -0.72 -1.95 -1.52 0.00 -0.01 0.00
H -0.27 -0.54 -2.49 0.00 0.00 0.00
H 0.93 -0.55 -0.37 3.30 -2.48 -2.12
H 2.17 0.99 2.39 -0.01 0.00 0.00
H 4.75 -0.59 1.17 0.01 -0.02 -0.02

C#CCC[C@@H](C)OC(=O)CS

Energy above the relaxed shape: 5.36 eV

23
positions, forces
C 2.72 -2.18 -0.16 36.85 1.61 4.11
C 1.71 -2.20 -0.29 -34.84 -1.38 -5.15
C 0.26 -2.31 -0.58 0.23 -1.69 -2.51
C -0.40 -1.22 -1.43 3.48 1.90 1.02
C -0.04 0.24 -0.82 1.28 -2.11 -5.21
C -0.51 1.32 -1.82 -6.44 -2.94 5.84
O -0.65 0.29 0.35 -3.04 -0.30 3.23
C -0.29 1.20 1.24 3.25 0.48 -1.97
O 0.71 1.88 1.04 -1.50 -0.04 0.86
C -1.06 1.12 2.45 -0.73 -1.05 4.45
S -1.49 2.79 3.12 -0.19 -1.04 -0.22
H 3.88 -2.04 -0.13 -3.19 -0.60 0.12
H -0.27 -2.26 0.26 -1.79 0.34 4.31
H -0.14 -3.36 -0.90 1.49 1.55 -0.10
H -1.40 -1.33 -1.66 -2.01 -0.31 0.37
H 0.08 -1.25 -2.36 0.74 0.21 -1.54
H 1.06 0.27 -0.71 -0.55 0.16 0.02
H -0.47 2.23 -1.38 0.49 3.13 1.11
H -0.10 1.23 -2.65 4.32 -0.46 -7.18
H -1.65 1.16 -2.11 1.98 0.07 0.96
H -0.42 0.51 3.27 -1.25 1.51 -1.87
H -2.02 0.57 2.42 0.65 0.22 -0.58
H -0.31 3.20 2.74 0.79 0.74 -0.07